A relaxed molecule, computed positions (Å). Atoms in the order of the SMILES, hydrogens last

atom,x (Å),y (Å),z (Å)
C1,3.489,-1.440,1.148
C2,2.703,-0.478,0.668
C3,1.278,-0.674,0.256
C4,0.334,0.164,1.110
C5,-1.131,0.068,0.693
N6,-1.912,0.905,1.577
O7,-1.464,-1.322,0.788
C8,-1.344,0.532,-0.688
C9,-1.544,0.879,-1.826
C10,-1.770,1.311,-3.202
H11,3.127,-2.453,1.259
H12,4.510,-1.241,1.440
H13,3.100,0.529,0.575
H14,1.008,-1.726,0.334
H15,1.155,-0.380,-0.790
H16,0.394,-0.162,2.152
H17,0.616,1.217,1.078
H18,-2.877,0.938,1.275
H19,-1.885,0.515,2.510
H20,-2.298,-1.454,0.330
H21,-1.161,0.732,-3.893
H22,-2.815,1.180,-3.478
H23,-1.516,2.362,-3.319

SMILES: C=CCC[C@](N)(O)C#CC